## Calculated conformers (gas phase, atoms numbered as in the SMILES, hydrogens last, ±0.1 kcal/mol)

### CSc1cc(NC(C)=O)on1

conformer	shape	relative energy (kcal/mol)
1	C1-S2-C3-C4 179°; C4-C5-N6-C7 0°; C5-N6-C7-C8 -180°	0.00
2	C1-S2-C3-C4 180°; C4-C5-N6-C7 0°; C5-N6-C7-C8 -179°	0.01
3	C1-S2-C3-C4 -1°; C4-C5-N6-C7 0°; C5-N6-C7-C8 179°	2.14
4	C1-S2-C3-C4 -179°; C4-C5-N6-C7 0°; C5-N6-C7-C8 -1°	2.40
5	C1-S2-C3-C4 -180°; C4-C5-N6-C7 -180°; C5-N6-C7-C8 -1°	3.21

### O=Cc1c(OC(=O)c2ccsc2)ccc2cnccc12

conformer	shape	relative energy (kcal/mol)
1	O1-C2-C3-C4 -179°; C3-C4-O5-C6 -119°; C4-O5-C6-O7 3°; O5-C6-C8-C9 -178°	0.00
2	O1-C2-C3-C4 -177°; C3-C4-O5-C6 -120°; C4-O5-C6-O7 3°; O5-C6-C8-C9 1°	0.20
3	O1-C2-C3-C4 13°; C3-C4-O5-C6 -73°; C4-O5-C6-O7 -10°; O5-C6-C8-C9 177°	1.85
4	O1-C2-C3-C4 -26°; C3-C4-O5-C6 -129°; C4-O5-C6-O7 -4°; O5-C6-C8-C9 171°	2.59
5	O1-C2-C3-C4 -28°; C3-C4-O5-C6 -126°; C4-O5-C6-O7 -3°; O5-C6-C8-C9 -8°	3.13

### O=S(=O)(c1nnc(NO)s1)N(/C=C/n1cncn1)c1ccccn1

conformer	shape	relative energy (kcal/mol)
1	O1-S2-C4-N5 -47°; N6-C7-N8-O9 -152°; C7-N8-O9-H26 -126°; O1-S2-N11-C12 48°; S2-N11-C12-C13 -75°	0.00
2	O1-S2-C4-N5 178°; N6-C7-N8-O9 -153°; C7-N8-O9-H26 -126°; O1-S2-N11-C12 -172°; S2-N11-C12-C13 -155°	0.05
3	O1-S2-C4-N5 -44°; N6-C7-N8-O9 154°; C7-N8-O9-H26 125°; O1-S2-N11-C12 49°; S2-N11-C12-C13 -75°	0.23
4	O1-S2-C4-N5 -22°; N6-C7-N8-O9 155°; C7-N8-O9-H26 125°; O1-S2-N11-C12 -161°; S2-N11-C12-C13 -153°	1.27
5	O1-S2-C4-N5 -41°; N6-C7-N8-O9 11°; C7-N8-O9-H26 -1°; O1-S2-N11-C12 46°; S2-N11-C12-C13 -66°; hydrogen bond O9-H···N6 1.99 Å	2.70